**Heats of reaction, computed (gas phase, 298.15 K, machine-learned potential, ±0.8 kcal/mol)**

reaction	type	reaction enthalpy (kcal/mol)	ΔG (kcal/mol)
CC(C)c1cccc(NCN(C)C)c1 + chlorine (ClCl) → CC(CCl)c1cccc(NCN(C)C)c1 + hydrogen chloride (Cl)	chlorination of a saturated carbon	-28.2	-27.5
CC(C)c1cccc(NCN(C)C)c1 + methane (C) → propane (CCC) + Cc1cccc(NCN(C)C)c1	exchange of groups with methane	4.2	1.7
CC(C)c1cccc(NCN(C)C)c1 + chlorine (ClCl) → CC(C)c1ccc(Cl)c(NCN(C)C)c1 + hydrogen chloride (Cl)	chlorination of the aromatic ring	-30.8	-30.2
CC(C)c1cccc(NCN(C)C)c1 + methane (C) → ethane (CC) + CCc1cccc(NCN(C)C)c1	exchange of groups with methane	4.1	2.8